Bond lengths and angles, computed (gas phase, atoms numbered as in the SMILES, hydrogens last):

**CSC1=C[C@H]1CC#N**

bond: length (Å)
- C1-S2: 1.806
- S2-C3: 1.707
- C3=C4: 1.302
- C4-C5: 1.498
- C5-C6: 1.524
- C6-C7: 1.463
- C7#N8: 1.157
- C5-C3: 1.500

angle: value (degrees)
- C1-S2-C3: 100.5
- S2-C3-C4: 150.7
- S2-C3-C5: 144.9
- C4-C3-C5: 64.2
- C3-C4-C5: 64.3
- C4-C5-C6: 120.4
- C4-C5-C3: 51.5
- C6-C5-C3: 120.5
- C5-C6-C7: 111.5
- C6-C7-N8: 177.1

**CSC1=C[C@H]1F**

bond: length (Å)
- C1-S2: 1.803
- S2-C3: 1.701
- C3=C4: 1.314
- C4-C5: 1.461
- C5-F6: 1.389
- C5-C3: 1.465

angle: value (degrees)
- C1-S2-C3: 99.1
- S2-C3-C4: 151.8
- S2-C3-C5: 145.0
- C4-C3-C5: 63.1
- C3-C4-C5: 63.5
- C4-C5-F6: 118.7
- C4-C5-C3: 53.4
- F6-C5-C3: 118.1

**CSC1=C[C@H]1c1ccc(C#N)cc1**

bond: length (Å)
- C1-S2: 1.805
- S2-C3: 1.708
- C3=C4: 1.298
- C4-C5: 1.508
- C5-C6: 1.489
- C6:C7: 1.397
- C7:C8: 1.385
- C8:C9: 1.397
- C9-C10: 1.434
- C10#N11: 1.159
- C9:C12: 1.395
- C12:C13: 1.387
- C5-C3: 1.507
- C13:C6: 1.395

angle: value (degrees)
- C1-S2-C3: 99.3
- S2-C3-C4: 152.3
- S2-C3-C5: 142.8
- C4-C3-C5: 64.6
- C3-C4-C5: 64.4
- C4-C5-C6: 121.5
- C4-C5-C3: 51.0
- C6-C5-C3: 120.1
- C5-C6-C7: 121.4
- C5-C6-C13: 119.8
- C7-C6-C13: 118.8
- C6-C7-C8: 120.8
- C7-C8-C9: 119.8
- C8-C9-C10: 120.1

**CS[C@H]1C=C1B(O)O**

bond: length (Å)
- C1-S2: 1.805
- S2-C3: 1.800
- C3-C4: 1.473
- C4=C5: 1.304
- C5-B6: 1.546
- B6-O7: 1.354
- B6-O8: 1.363
- C5-C3: 1.520

angle: value (degrees)
- C1-S2-C3: 98.3
- S2-C3-C4: 120.3
- S2-C3-C5: 118.5
- C4-C3-C5: 51.6
- C3-C4-C5: 66.1
- C4-C5-B6: 155.4
- C4-C5-C3: 62.3
- B6-C5-C3: 135.6
- C5-B6-O7: 121.9
- C5-B6-O8: 117.7
- O7-B6-O8: 120.5

**CS[C@H]1C=C1C(F)F**

bond: length (Å)
- C1-S2: 1.804
- S2-C3: 1.789
- C3-C4: 1.501
- C4=C5: 1.293
- C5-C6: 1.474
- C6-F7: 1.357
- C6-F8: 1.357
- C5-C3: 1.499

angle: value (degrees)
- C1-S2-C3: 98.9
- S2-C3-C4: 119.4
- S2-C3-C5: 121.2
- C4-C3-C5: 51.1
- C3-C4-C5: 64.3
- C4-C5-C6: 150.4
- C4-C5-C3: 64.6
- C6-C5-C3: 145.1
- C5-C6-F7: 109.8
- C5-C6-F8: 109.8
- F7-C6-F8: 107.0

**CS[C@H]1C=C1CCl**

bond: length (Å)
- C1-S2: 1.804
- S2-C3: 1.793
- C3-C4: 1.497
- C4=C5: 1.296
- C5-C6: 1.466
- C6-Cl7: 1.790
- C5-C3: 1.494

angle: value (degrees)
- C1-S2-C3: 98.3
- S2-C3-C4: 120.0
- S2-C3-C5: 120.8
- C4-C3-C5: 51.4
- C3-C4-C5: 64.2
- C4-C5-C6: 151.9
- C4-C5-C3: 64.5
- C6-C5-C3: 143.3
- C5-C6-Cl7: 110.5